Reaction energies (computed, isolated molecules, 298.15 K, ±0.6 kcal/mol):

reaction: heat of reaction (kcal/mol), ΔG (kcal/mol)
COc1noc(S)n1 + ClCl (chlorine) -> Sc1nc(OCCl)no1 + Cl (hydrogen chloride): -27.4, -26.7
C=CC(N=C=O)B(O)O + Br (hydrogen bromide) -> CC(Br)C(N=C=O)B(O)O: -21.4, -9.9
CCOC1CSC(S)C1 + OO (hydrogen peroxide) -> CCOC1CC(S)S(=O)C1 + O (water): -53.6, -51.9
O=[N+]([O-])c1cc[nH]c1 + ClCl (chlorine) -> O=[N+]([O-])c1c[nH]cc1Cl + Cl (hydrogen chloride): -22.6, -22.2
CC1COC(C)S1 + ClCl (chlorine) -> CC1OCC(CCl)S1 + Cl (hydrogen chloride): -29.7, -29.1
CC(=O)C=CC1CO1 + Br (hydrogen bromide) -> CC(=O)C(Br)CC1CO1: -14.3, -3.7
CC(C)CC(O)CC#N -> CC(C)CC(=O)CC#N + [H][H] (hydrogen): 16.5, 7.5
C[Si](C)(C)CC=N + ClCl (chlorine) -> C[Si](C)(CCl)CC=N + Cl (hydrogen chloride): -26.0, -25.4